Geometry of CNc1nc(S(C)(=O)=O)ncc1NO, C6H10N4O3S, computed (gas phase, Å, at the energy minimum):

24
CNc1nc(S(C)(=O)=O)ncc1NO C6H10N4O3S
H -2.7075 1.9934 0.1724
N -1.0166 1.9923 -1.0472
H 1.6468 -2.5333 2.5992
H 2.0495 -1.2950 -1.6011
S -0.4285 -1.4263 2.4530
C 0.0367 -0.7518 0.8568
O -0.0530 -0.4715 3.4523
N 0.9888 -1.3611 0.1909
H -0.5208 2.5640 -1.7108
H -2.3473 3.5238 -0.6443
H 0.3923 -3.5426 1.8173
C -1.9152 2.6719 -0.1279
H -1.3989 3.0072 0.7714
N 0.8848 0.9402 -2.7144
C -0.3503 0.8813 -0.6403
O 1.7873 0.1799 -3.5046
H 0.0262 0.9814 -3.2562
C 1.2818 -0.8160 -1.0141
O -1.7883 -1.8653 2.3574
H 2.5092 0.7943 -3.6586
N -0.6533 0.3387 0.5302
H 0.3389 -3.2587 3.5851
C 0.6075 -2.8420 2.6166
C 0.6300 0.2952 -1.4832

Rotational constants (GHz): 1.055, 0.400, 0.309